Electron affinities of radicals, computed (gas phase, 298.15 K, from a machine-learned potential, ±2 kJ/mol):

| radical | anion | electron affinity (kJ/mol) |
| --- | --- | --- |
| CCOC(=O)[CH]NC(C)=O | CCOC(=O)[CH-]NC(C)=O | 158.7 |
| CCOC(=O)C[N]C(C)=O | CCOC(=O)C[N-]C(C)=O | 277.8 |
| [CH2]C(=O)NCC(=O)OCC | [CH2-]C(=O)NCC(=O)OCC | 154.3 |
| COCOC1(C)C(F)CNCC1(F)[Si](C)(C)CB([O])OB(O)O | COCOC1(C)C(F)CNCC1(F)[Si](C)(C)CB([O-])OB(O)O | 386.7 |
| COCOC1(C)C(F)CNCC1(F)[Si](C)(C)CB(O)OB([O])O | COCOC1(C)C(F)CNCC1(F)[Si](C)(C)CB(O)OB([O-])O | 394.3 |
| [O]C(=O)CN=C=S | O=C([O-])CN=C=S | 405.3 |
| O=C(O)[CH]N=C=S | O=C(O)[CH-]N=C=S | 236.9 |